# Bond dissociation enthalpies (calculated, isolated molecules, 298.15 K, ±0.02 eV)

## NCc1ccc2cccc(Br)c2c1

bond,radicals formed,bond dissociation enthalpy (eV)
C-H,NCc1ccc2cc[c]c(Br)c2c1 + hydrogen atom ([H]),4.934
C-H,NCc1ccc2[c]ccc(Br)c2c1 + hydrogen atom ([H]),4.924
C-H,NCc1[c]c2c(Br)cccc2cc1 + hydrogen atom ([H]),4.910
C-H,NCc1ccc2c[c]cc(Br)c2c1 + hydrogen atom ([H]),4.899
C-H,NCc1[c]cc2cccc(Br)c2c1 + hydrogen atom ([H]),4.898
C-H,NCc1c[c]c2cccc(Br)c2c1 + hydrogen atom ([H]),4.897
N-H,[NH]Cc1ccc2cccc(Br)c2c1 + hydrogen atom ([H]),4.353
C-C,[CH2]N + Brc1cccc2cc[c]cc12,4.168
C-Br,NCc1ccc2ccc[c]c2c1 + bromine atom ([Br]),3.578
C-H,N[CH]c1ccc2cccc(Br)c2c1 + hydrogen atom ([H]),3.397
C-N,amino radical ([NH2]) + [CH2]c1ccc2cccc(Br)c2c1,3.149

## CC(C)C1CCCN1

bond,radicals formed,bond dissociation enthalpy (eV)
C-H,[CH2]C(C)C1CCCN1 + hydrogen atom ([H]),4.412
C-H,CC(C)C1[CH]CCN1 + hydrogen atom ([H]),4.242
C-H,CC(C)C1C[CH]CN1 + hydrogen atom ([H]),4.223
C-H,C[C](C)C1CCCN1 + hydrogen atom ([H]),4.216
N-H,CC(C)C1CCC[N]1 + hydrogen atom ([H]),3.990
C-H,CC(C)C1CC[CH]N1 + hydrogen atom ([H]),3.933
C-H,CC(C)[C]1CCCN1 + hydrogen atom ([H]),3.923
C-C,methyl radical ([CH3]) + C[CH]C1CCCN1,3.852
C-C,isopropyl radical (C[CH]C) + [CH]1CCCN1,3.486

## CC(C)c1ccc2ccc([N+](=O)[O-])cc2n1

bond,radicals formed,bond dissociation enthalpy (eV)
C-H,CC(C)c1ccc2ccc([N+](=O)[O-])[c]c2n1 + hydrogen atom ([H]),5.104
C-H,CC(C)c1ccc2c[c]c([N+](=O)[O-])cc2n1 + hydrogen atom ([H]),5.023
C-H,CC(C)c1ccc2[c]cc([N+](=O)[O-])cc2n1 + hydrogen atom ([H]),4.919
C-H,CC(C)c1[c]cc2ccc([N+](=O)[O-])cc2n1 + hydrogen atom ([H]),4.889
C-H,CC(C)c1c[c]c2ccc([N+](=O)[O-])cc2n1 + hydrogen atom ([H]),4.882
C-H,[CH2]C(C)c1ccc2ccc([N+](=O)[O-])cc2n1 + hydrogen atom ([H]),4.418
C-C,isopropyl radical (C[CH]C) + O=[N+]([O-])c1ccc2cc[c]nc2c1,4.245
C-H,C[C](C)c1ccc2ccc([N+](=O)[O-])cc2n1 + hydrogen atom ([H]),3.712
C-C,methyl radical ([CH3]) + C[CH]c1ccc2ccc([N+](=O)[O-])cc2n1,3.307
C-N,CC(C)c1ccc2cc[c]cc2n1 + O=[N+][O-],3.169

## CC(=O)OCCO

bond,radicals formed,bond dissociation enthalpy (eV)
O-H,CC(=O)OCC[O] + hydrogen atom ([H]),4.628
C-O,acetyl radical (C[C]=O) + [O]CCO,4.329
C-H,CC(=O)O[CH]CO + hydrogen atom ([H]),4.304
C-H,[CH2]C(=O)OCCO + hydrogen atom ([H]),4.274
C-O,[CH2]COC(C)=O + hydroxyl radical ([OH]),4.153
C-C,methyl radical ([CH3]) + O=[C]OCCO,4.101
C-H,CC(=O)OC[CH]O + hydrogen atom ([H]),3.957
C-O,CC([O])=O + [CH2]CO,3.901
C-C,[CH2]OC(C)=O + [CH2]O,3.783